Tautomers (computed, isolated molecules, 298.15 K, from a machine-learned potential, ±2 kJ/mol):

tautomer A: tautomer B, ΔH (A to B) (kJ/mol), ΔG (A to B) (kJ/mol)
- CC(C)(C)COC(=O)NCO: CC(C)(C)COC(O)=NCO, 80.3, 81.8
- CC(C)(C)COC(=O)NCS(C)(=O)=O: CC(C)(C)COC(O)=NCS(C)(=O)=O, 67.9, 70.1